Computed conformers (isolated molecules, atoms numbered as in the SMILES, hydrogens last, from a machine-learned potential, ±0.4 kJ/mol)

**CC(=O)c1ccc(-c2ccc(N)cc2)o1**

conformer,shape,energy above the lowest (kJ/mol)
1,C1-C2-C4-C5 -180°; C6-C7-C8-C9 -3°; C10-C11-N12-H23 -27°,0.00
2,C1-C2-C4-C5 0°; C6-C7-C8-C9 -2°; C10-C11-N12-H23 -158°,3.65

**CC(=O)c1ccc(CC#N)o1**

conformer,shape,energy above the lowest (kJ/mol)
1,C1-C2-C4-C5 179°; C6-C7-C8-C9 -118°,0.00
2,C1-C2-C4-C5 0°; C6-C7-C8-C9 0°,0.13

**CC(=O)c1ccc(CF)o1**

conformer,shape,energy above the lowest (kJ/mol)
1,C1-C2-C4-C5 178°; C6-C7-C8-F9 -104°,0.00
2,C1-C2-C4-C5 180°; C6-C7-C8-F9 0°,4.82
3,C1-C2-C4-C5 -180°; C6-C7-C8-F9 -46°,6.39
4,C1-C2-C4-C5 0°; C6-C7-C8-F9 -1°,7.88